Electron affinities of radicals, computed (isolated molecules, 298.15 K, ±0.5 kcal/mol)

| radical | anion | electron affinity (kcal/mol) |
| --- | --- | --- |
| CCCC1C[N]CCC1(C)N | CCCC1C[N-]CCC1(C)N | 20.5 |
| CCCC1CNCCC1(C)[NH] | CCCC1CNCCC1(C)[NH-] | 23.6 |
| [NH]C(=O)C1COOO1 | [NH-]C(=O)C1COOO1 | 79.0 |